Bonds broken and formed, calculated (gas phase, 298.15 K, bond dissociation enthalpies in kcal/mol, machine-learned potential, ±0.6 kcal/mol):

CS(=O)(=O)C1CCN(CN)C(=O)C1 + ammonia (N) → CS(N)(=O)=O + NCN1CCCCC1=O: ΔH 0.8 kcal/mol
  broken: S-C in CS(=O)(=O)C1CCN(CN)C(=O)C1 71.0, N-H in ammonia (N) 107.2
  formed: S-N in CS(N)(=O)=O 78.4, C-H in NCN1CCCCC1=O 99.0

CS(=O)(=O)C1CCN(F)C(=O)C1 + chlorine (ClCl) → hydrogen chloride (Cl) + CS(=O)(=O)C1CC(=O)N(F)CC1Cl: ΔH -26.4 kcal/mol
  broken: H-C in CS(=O)(=O)C1CCN(F)C(=O)C1 102.1, Cl-Cl in chlorine (ClCl) 57.8
  formed: H-Cl in hydrogen chloride (Cl) 103.0, C-Cl in CS(=O)(=O)C1CC(=O)N(F)CC1Cl 83.3